**Computed geometry of FC(F)(F)O[C@H]1CC[C@@H]2CNC[C@H]2O1, C8H12F3NO2 (gas phase, Å, at the energy minimum)**

Rotational constants (GHz): 1.653, 0.359, 0.319

26
FC(F)(F)O[C@H]1CC[C@@H]2CNC[C@H]2O1 C8H12F3NO2
F -3.3329 1.7040 -0.2802
C 0.7956 1.6064 0.4725
F -3.2490 3.4401 0.9938
H 1.1695 -0.8997 1.3640
O -1.4570 2.2591 0.7973
C -0.2676 -0.9082 -0.1795
C 1.7338 0.5444 -0.1112
C -2.5553 2.6918 0.1570
H 2.7478 0.6986 0.2574
O -1.0859 0.0542 0.4538
C -0.6123 -2.3447 0.1481
C 1.7432 -2.0889 -0.3158
H 0.5655 -3.6929 -0.8800
H -1.4230 -2.7428 -0.4586
H 1.9650 -1.9466 -1.3792
H 1.0604 2.6065 0.1310
H 0.8470 1.5973 1.5623
H 2.6573 -2.4141 0.1792
C -0.6480 1.3380 0.0873
H -0.9036 -2.4137 1.1977
H -0.3071 -0.7562 -1.2697
H -0.7935 1.4764 -0.9913
F -2.2488 3.4388 -0.9134
N 0.6538 -3.0692 -0.0941
H 1.7676 0.6320 -1.2013
C 1.1775 -0.8105 0.2728